Geometry (calculated, isolated molecules, Å, at the energy minimum)

50
C20H28OS
C -0.3081 2.0799 0.6728
S -1.4866 -1.2375 0.9201
H 1.2144 -5.2066 -2.0254
H -1.0551 1.3514 4.0808
H 1.1844 3.5935 2.4084
H -0.7875 -3.8652 1.5196
C 0.4936 -3.1879 -2.0760
H 0.3377 -2.2275 -3.9725
O -1.3940 1.2468 -2.6342
C -0.6256 1.6715 -1.8057
H -1.7701 3.2460 -0.4579
H -0.5342 3.9120 2.6318
C 0.2375 -4.6663 -0.1873
H -1.6616 0.3527 2.7812
C -0.1778 -2.1902 -1.3648
H -3.3288 1.4687 -0.4892
H 2.7840 -1.9924 -4.3757
H 3.1248 -2.8763 -2.8837
C -1.7193 2.6463 0.4525
H 1.1184 0.8053 3.6757
C -0.6413 -2.4242 -0.0720
H 0.3851 3.0950 3.8915
C 0.2599 3.1867 2.8123
H 1.1444 3.1763 -0.6850
C 2.4080 -2.2226 -3.3795
H 1.6635 0.8106 -1.4337
H 0.7968 -0.1807 2.2535
C 1.0245 0.8299 2.5889
H 0.0021 2.5400 -2.0536
C 1.0326 -2.8847 -3.4475
C 1.1974 0.9602 -0.4597
C 0.6984 -4.4272 -1.4798
H 1.6206 0.2608 0.2515
H -2.1165 3.2589 1.2590
C -0.3597 0.9973 -0.4376
C 1.1244 2.4190 0.0929
H -2.1732 2.0428 2.9254
H 1.8783 2.6790 0.8266
H -1.9942 -0.2375 -1.1356
C -1.6066 0.1640 -0.2048
H -0.3367 -1.2362 -1.8473
H 0.3932 -5.6327 0.2719
C -0.4263 -3.6755 0.5174
C -0.1004 1.8075 2.2253
H 1.0983 -3.8081 -4.0243
H 1.9933 1.1285 2.1925
H -3.0717 1.0607 1.1941
H 2.3575 -1.2942 -2.8103
C -1.3341 1.3573 3.0261
C -2.5638 1.3250 0.2716

Structure: CCc1cccc(S[C@H]2CC[C@]3(C(C)(C)C)CC[C@@]23C=O)c1